## Electron affinities of radicals (computed, gas phase, 298.15 K, from a machine-learned potential, ±0.5 kcal/mol)

{"radical": "C=CC1=NC(C(C)C)=C[N]1", "anion": "C=Cc1nc(C(C)C)c[n-]1", "electron_affinity_kcal_per_mol": 56.4}
{"radical": "C=Cc1nc(C([NH])=O)c[nH]1", "anion": "C=Cc1nc(C([NH-])=O)c[nH]1", "electron_affinity_kcal_per_mol": 64.1}
{"radical": "C=CC1=NC(C(N)=O)=C[N]1", "anion": "C=Cc1nc(C(N)=O)c[n-]1", "electron_affinity_kcal_per_mol": 69.9}
{"radical": "C=CC1=NC(C)=C[N]1", "anion": "C=Cc1nc(C)c[n-]1", "electron_affinity_kcal_per_mol": 54.4}